Bond lengths and angles (calculated, isolated molecules, atoms numbered as in the SMILES, hydrogens last)

**NC[C@]12CC[C@@H](NS(=O)(=O)c3cncnc3)[C@@H]1CC2**

| bond | length (Å) |
| --- | --- |
| N1-C2 | 1.459 |
| C2-C3 | 1.538 |
| C3-C4 | 1.524 |
| C4-C5 | 1.572 |
| C5-C6 | 1.573 |
| C6-N7 | 1.467 |
| N7-S8 | 1.630 |
| S8=O9 | 1.424 |
| S8=O10 | 1.425 |
| S8-C11 | 1.762 |
| C11:C12 | 1.389 |
| C12:N13 | 1.333 |
| N13:C14 | 1.333 |
| C14:N15 | 1.335 |
| N15:C16 | 1.332 |
| C6-C17 | 1.511 |
| C17-C18 | 1.545 |
| C18-C19 | 1.567 |
| C17-C3 | 1.520 |
| C19-C3 | 1.559 |
| C16:C11 | 1.390 |

| angle | value (degrees) |
| --- | --- |
| N1-C2-C3 | 114.2 |
| C2-C3-C4 | 109.1 |
| C2-C3-C17 | 114.9 |
| C2-C3-C19 | 108.7 |
| C4-C3-C17 | 100.8 |
| C4-C3-C19 | 134.0 |
| C17-C3-C19 | 86.0 |
| C3-C4-C5 | 100.6 |
| C4-C5-C6 | 108.4 |
| C5-C6-N7 | 109.3 |
| C5-C6-C17 | 99.2 |
| N7-C6-C17 | 115.4 |
| C6-N7-S8 | 120.4 |
| N7-S8-O9 | 107.9 |

**NC[C@]12CC[C@@H]1SCS2**

| bond | length (Å) |
| --- | --- |
| N1-C2 | 1.460 |
| C2-C3 | 1.527 |
| C3-C4 | 1.551 |
| C4-C5 | 1.567 |
| C5-C6 | 1.542 |
| C6-S7 | 1.796 |
| S7-C8 | 1.851 |
| C8-S9 | 1.853 |
| C6-C3 | 1.519 |
| S9-C3 | 1.808 |

| angle | value (degrees) |
| --- | --- |
| N1-C2-C3 | 108.5 |
| C2-C3-C4 | 109.5 |
| C2-C3-C6 | 116.3 |
| C2-C3-S9 | 109.3 |
| C4-C3-C6 | 86.1 |
| C4-C3-S9 | 129.7 |
| C6-C3-S9 | 104.0 |
| C3-C4-C5 | 86.9 |
| C4-C5-C6 | 84.8 |
| C5-C6-S7 | 137.2 |
| C5-C6-C3 | 89.0 |
| S7-C6-C3 | 108.8 |
| C6-S7-C8 | 90.1 |
| S7-C8-S9 | 113.7 |